Effects of one substituent, calculated (isolated molecules, 298.15 K, from a machine-learned potential, ±2 kJ/mol)

**Bond dissociation enthalpy**

substituent	molecule	product	bond dissociation enthalpy (kJ/mol)
methoxycarbonyl	COC(=O)CCS(C)=O	[CH2]C(=O)OC + [CH2]S(C)=O	361.8
carboxymethyl	CS(=O)CCCC(=O)O	[CH2]S(C)=O + [CH2]CC(=O)O	383.3
4-aminophenyl	CS(=O)CCc1ccc(N)cc1	[CH2]S(C)=O + [CH2]c1ccc(N)cc1	324.1
cyanomethyl	CS(=O)CCCC#N	[CH2]S(C)=O + [CH2]CC#N	382.3
dimethylamino	CN(C)CCS(C)=O	[CH2]N(C)C + [CH2]S(C)=O	340.6
propargyl	C#CCCCS(C)=O	C#CC[CH2] + [CH2]S(C)=O	381.4
dimethylphosphino	CP(C)CCS(C)=O	[CH2]P(C)C + [CH2]S(C)=O	354.9
ethyl	CCCCS(C)=O	[CH2]CC + [CH2]S(C)=O	375.1
tert-butyl	CS(=O)CCC(C)(C)C	[CH2]S(C)=O + [CH2]C(C)(C)C	375.7
mercapto	CS(=O)CCS	[CH2]S(C)=O + [CH2]S	349.6
trimethylsilyl	CS(=O)CC[Si](C)(C)C	[CH2]S(C)=O + [CH2][Si](C)(C)C	368.0
4-(trifluoromethyl)phenyl	CS(=O)CCc1ccc(C(F)(F)F)cc1	[CH2]S(C)=O + [CH2]c1ccc(C(F)(F)F)cc1	327.8
amino	CS(=O)CCN	[CH2]S(C)=O + [CH2]N	348.8
4-methylphenyl	Cc1ccc(CCS(C)=O)cc1	[CH2]c1ccc(C)cc1 + [CH2]S(C)=O	326.9
trifluoromethyl	CS(=O)CCC(F)(F)F	[CH2]S(C)=O + [CH2]C(F)(F)F	386.0
H	CCS(C)=O	[CH3] + [CH2]S(C)=O	377.7
2-thienyl	CS(=O)CCc1cccs1	[CH2]S(C)=O + [CH2]c1cccs1	316.5
dihydroxyboryl	CS(=O)CCB(O)O	[CH2]S(C)=O + [CH2]B(O)O	379.6
propynyl	CC#CCCS(C)=O	[CH2]C#CC + [CH2]S(C)=O	326.5
carbamoyl	CS(=O)CCC(N)=O	[CH2]S(C)=O + [CH2]C(N)=O	370.0
hydroxymethyl	CS(=O)CCCO	[CH2]S(C)=O + [CH2]CO	392.0
chloromethyl	CS(=O)CCCCl	[CH2]S(C)=O + [CH2]CCl	376.4
methoxy	COCCS(C)=O	[CH2]OC + [CH2]S(C)=O	363.2
carboxy	CS(=O)CCC(=O)O	[CH2]S(C)=O + [CH2]C(=O)O	359.8

**Deprotonation enthalpy**

substituent	molecule	product	deprotonation enthalpy (kJ/mol)
methyl	CCOC(=O)C(N)C=O	CCOC(=O)[C-](N)C=O	1418.3
dimethylamino	CN(C)COC(=O)C(N)C=O	CN(C)COC(=O)[C-](N)C=O	1410.8
acetyl	CC(=O)COC(=O)C(N)C=O	CC(=O)COC(=O)[C-](N)C=O	1388.5
cyclopropyl	NC(C=O)C(=O)OCC1CC1	N[C-](C=O)C(=O)OCC1CC1	1417.5
phenyl	NC(C=O)C(=O)OCc1ccccc1	N[C-](C=O)C(=O)OCc1ccccc1	1411.0
acetamido	CC(=O)NCOC(=O)C(N)C=O	CC(=O)NCOC(=O)[C-](N)C=O	1388.3
methoxy	COCOC(=O)C(N)C=O	COCOC(=O)[C-](N)C=O	1402.7
carbamoyl	NC(=O)COC(=O)C(N)C=O	NC(=O)COC(=O)[C-](N)C=O	1375.3
H	COC(=O)C(N)C=O	COC(=O)[C-](N)C=O	1417.6
ethyl	CCCOC(=O)C(N)C=O	CCCOC(=O)[C-](N)C=O	1417.1
bromo	NC(C=O)C(=O)OCBr	N[C-](C=O)C(=O)OCBr	1378.3
nitro	NC(C=O)C(=O)OC[N+](=O)[O-]	N[C-](C=O)C(=O)OC[N+](=O)[O-]	1364.8
methylsulfonyl	CS(=O)(=O)COC(=O)C(N)C=O	CS(=O)(=O)COC(=O)[C-](N)C=O	1355.2
acetoxy	CC(=O)OCOC(=O)C(N)C=O	CC(=O)OCOC(=O)[C-](N)C=O	1390.2
methoxycarbonyl	COC(=O)COC(=O)C(N)C=O	COC(=O)COC(=O)[C-](N)C=O	1402.9
trifluoromethyl	NC(C=O)C(=O)OCC(F)(F)F	N[C-](C=O)C(=O)OCC(F)(F)F	1381.5
methylthio	CSCOC(=O)C(N)C=O	CSCOC(=O)[C-](N)C=O	1393.4
hydroxy	NC(C=O)C(=O)OCO	N[C-](C=O)C(=O)OCO	1388.1
mercapto	NC(C=O)C(=O)OCS	N[C-](C=O)C(=O)OCS	1393.0
chloro	NC(C=O)C(=O)OCCl	N[C-](C=O)C(=O)OCCl	1380.7
ethynyl	C#CCOC(=O)C(N)C=O	C#CCOC(=O)[C-](N)C=O	1402.1
benzyl	NC(C=O)C(=O)OCCc1ccccc1	N[C-](C=O)C(=O)OCCc1ccccc1	1406.1
aminomethyl	NCCOC(=O)C(N)C=O	NCCOC(=O)[C-](N)C=O	1411.0
formyl	NC(C=O)C(=O)OCC=O	N[C-](C=O)C(=O)OCC=O	1388.9
amino	NCOC(=O)C(N)C=O	NCOC(=O)[C-](N)C=O	1413.4
cyano	N#CCOC(=O)C(N)C=O	N#CCOC(=O)[C-](N)C=O	1372.3
tert-butyl	CC(C)(C)COC(=O)C(N)C=O	CC(C)(C)COC(=O)[C-](N)C=O	1412.2
vinyl	C=CCOC(=O)C(N)C=O	C=CCOC(=O)[C-](N)C=O	1412.8
fluoro	NC(C=O)C(=O)OCF	N[C-](C=O)C(=O)OCF	1386.5
carboxy	NC(C=O)C(=O)OCC(=O)O	N[C-](C=O)C(=O)OCC(=O)O	1356.0
isopropyl	CC(C)COC(=O)C(N)C=O	CC(C)COC(=O)[C-](N)C=O	1416.8
hydroxymethyl	NC(C=O)C(=O)OCCO	N[C-](C=O)C(=O)OCCO	1392.0